Calculated enthalpies of isomers (gas phase, 298.15 K, machine-learned potential, ±0.2 kcal/mol)

C5H5ClF3NO3:

isomer: ΔH relative to the lowest isomer listed (kcal/mol)
- O=C(CCCl)O/N=C\OC(F)(F)F: 0.0
- O=C(CCCl)O/N=C/OC(F)(F)F: 1.5

C9H7F3O:

- C=C/C=C(\C#CC)C(=O)C(F)(F)F: 0.0
- C=C/C=C(/C#CC)C(=O)C(F)(F)F: 3.2